Computed effects of one substituent (gas phase, 298.15 K, ±0.6 kcal/mol)

Bond dissociation enthalpy:

{"substituent": "ethynyl", "molecule": "C#CCCCCCC", "product": "C#C[CH]CCCCC + [H]", "bond_dissociation_enthalpy_kcal_per_mol": 88.8}
{"substituent": "dimethylamino", "molecule": "CCCCCCN(C)C", "product": "CCCCC[CH]N(C)C + [H]", "bond_dissociation_enthalpy_kcal_per_mol": 92.1}
{"substituent": "mercapto", "molecule": "CCCCCCS", "product": "CCCCC[CH]S + [H]", "bond_dissociation_enthalpy_kcal_per_mol": 93.8}
{"substituent": "carbamoyl", "molecule": "CCCCCCC(N)=O", "product": "CCCCC[CH]C(N)=O + [H]", "bond_dissociation_enthalpy_kcal_per_mol": 93.9}
{"substituent": "carboxy", "molecule": "CCCCCCC(=O)O", "product": "CCCCC[CH]C(=O)O + [H]", "bond_dissociation_enthalpy_kcal_per_mol": 94.0}
{"substituent": "methoxycarbonyl", "molecule": "CCCCCCC(=O)OC", "product": "CCCCC[CH]C(=O)OC + [H]", "bond_dissociation_enthalpy_kcal_per_mol": 94.3}
{"substituent": "benzyl", "molecule": "CCCCCCCc1ccccc1", "product": "CCCCC[CH]Cc1ccccc1 + [H]", "bond_dissociation_enthalpy_kcal_per_mol": 99.3}
{"substituent": "methylsulfonyl", "molecule": "CCCCCCS(C)(=O)=O", "product": "CCCCC[CH]S(C)(=O)=O + [H]", "bond_dissociation_enthalpy_kcal_per_mol": 100.8}

{"substituent": "methoxymethyl", "molecule": "COCC(Nc1ccc([N+](=O)[O-])cc1)C(=O)O", "product": "COCC([N]c1ccc([N+](=O)[O-])cc1)C(=O)O + [H]", "bond_dissociation_enthalpy_kcal_per_mol": 91.2}
{"substituent": "propargyl", "molecule": "C#CCC(Nc1ccc([N+](=O)[O-])cc1)C(=O)O", "product": "C#CCC([N]c1ccc([N+](=O)[O-])cc1)C(=O)O + [H]", "bond_dissociation_enthalpy_kcal_per_mol": 92.7}
{"substituent": "H", "molecule": "O=C(O)CNc1ccc([N+](=O)[O-])cc1", "product": "O=C(O)C[N]c1ccc([N+](=O)[O-])cc1 + [H]", "bond_dissociation_enthalpy_kcal_per_mol": 93.8}
{"substituent": "ethynyl", "molecule": "C#CC(Nc1ccc([N+](=O)[O-])cc1)C(=O)O", "product": "C#CC([N]c1ccc([N+](=O)[O-])cc1)C(=O)O + [H]", "bond_dissociation_enthalpy_kcal_per_mol": 95.0}
{"substituent": "methoxycarbonyl", "molecule": "COC(=O)C(Nc1ccc([N+](=O)[O-])cc1)C(=O)O", "product": "COC(=O)C([N]c1ccc([N+](=O)[O-])cc1)C(=O)O + [H]", "bond_dissociation_enthalpy_kcal_per_mol": 95.5}
{"substituent": "acetamido", "molecule": "CC(=O)NC(Nc1ccc([N+](=O)[O-])cc1)C(=O)O", "product": "CC(=O)NC([N]c1ccc([N+](=O)[O-])cc1)C(=O)O + [H]", "bond_dissociation_enthalpy_kcal_per_mol": 96.4}

Hydrolysis of the C(=O)-N bond with O:

{"substituent": "methyl", "molecule": "CCC(=O)NCC1CC1", "product": "CCC(=O)O + NCC1CC1", "reaction_enthalpy_kcal_per_mol": 5.6}
{"substituent": "diazomethyl", "molecule": "[N-]=[N+]=CCC(=O)NCC1CC1", "product": "NCC1CC1 + [N-]=[N+]=CCC(=O)O", "reaction_enthalpy_kcal_per_mol": 6.5}
{"substituent": "cyclopropyl", "molecule": "O=C(CC1CC1)NCC1CC1", "product": "NCC1CC1 + O=C(O)CC1CC1", "reaction_enthalpy_kcal_per_mol": 6.8}
{"substituent": "hydroxymethyl", "molecule": "O=C(CCO)NCC1CC1", "product": "NCC1CC1 + O=C(O)CCO", "reaction_enthalpy_kcal_per_mol": 6.9}
{"substituent": "acetoxy", "molecule": "CC(=O)OCC(=O)NCC1CC1", "product": "CC(=O)OCC(=O)O + NCC1CC1", "reaction_enthalpy_kcal_per_mol": 8.1}
{"substituent": "benzyl", "molecule": "O=C(CCc1ccccc1)NCC1CC1", "product": "NCC1CC1 + O=C(O)CCc1ccccc1", "reaction_enthalpy_kcal_per_mol": 8.1}
{"substituent": "phenyl", "molecule": "O=C(Cc1ccccc1)NCC1CC1", "product": "NCC1CC1 + O=C(O)Cc1ccccc1", "reaction_enthalpy_kcal_per_mol": 8.4}
{"substituent": "nitro", "molecule": "O=C(C[N+](=O)[O-])NCC1CC1", "product": "NCC1CC1 + O=C(O)C[N+](=O)[O-]", "reaction_enthalpy_kcal_per_mol": 10.7}